Bond dissociation enthalpies (computed, isolated molecules, 298.15 K, ±0.4 kcal/mol)

**FC1COC(Cl)C1**

bond: radicals formed | bond dissociation enthalpy (kcal/mol)
C-Cl: FC1C[CH]OC1 + [Cl] | 83.2
C-H: FC1[CH]OC(Cl)C1 + [H] | 96.1
C-H: FC1CO[C](Cl)C1 + [H] | 96.6
C-H: FC1[CH]C(Cl)OC1 + [H] | 99.1
C-H: F[C]1COC(Cl)C1 + [H] | 100.9
C-F: [F] + ClC1C[CH]CO1 | 111.9

**FC1COC(F)C1**

C-H: FC1[CH]OC(F)C1 + [H] | 96.0
C-H: F[C]1CC(F)CO1 + [H] | 100.8
C-H: F[C]1COC(F)C1 + [H] | 101.0
C-H: FC1[CH]C(F)OC1 + [H] | 101.4
C-F: [F] + FC1C[CH]CO1 | 112.2
C-F: FC1C[CH]OC1 + [F] | 117.4